# Enthalpies of homolysis, computed (isolated molecules, 298.15 K, ±2 kJ/mol)

## C#Cc1nccc(Br)n1

bond,radicals formed,enthalpy of homolysis (kJ/mol)
C-H,[C]#Cc1nccc(Br)n1 + [H] (hydrogen atom),561.3
C-C,[C]#C + Brc1ccn[c]n1,557.7
C-H,C#Cc1nc[c]c(Br)n1 + [H] (hydrogen atom),484.9
C-H,C#Cc1n[c]cc(Br)n1 + [H] (hydrogen atom),449.7
C-Br,C#Cc1n[c]ccn1 + [Br] (bromine atom),319.9

## C#Cc1nccc(C#CC)n1

bond,radicals formed,enthalpy of homolysis (kJ/mol)
C-H,[C]#Cc1nccc(C#CC)n1 + [H] (hydrogen atom),560.0
C-C,C#Cc1n[c]ccn1 + [C]#CC,555.7
C-C,[C]#C + CC#Cc1ccn[c]n1,555.1
C-C,[C]#Cc1ccnc(C#C)n1 + [CH3] (methyl radical),534.1
C-H,C#Cc1nc[c]c(C#CC)n1 + [H] (hydrogen atom),482.1
C-H,C#Cc1n[c]cc(C#CC)n1 + [H] (hydrogen atom),448.2
C-H,C#Cc1nccc(C#C[CH2])n1 + [H] (hydrogen atom),374.1

## C#Cc1nccc(C(=O)O)n1

bond,radicals formed,enthalpy of homolysis (kJ/mol)
C-H,[C]#Cc1nccc(C(=O)O)n1 + [H] (hydrogen atom),562.0
C-C,[C]#C + O=C(O)c1ccn[c]n1,560.4
C-H,C#Cc1nc[c]c(C(=O)O)n1 + [H] (hydrogen atom),491.4
O-H,C#Cc1nccc(C([O])=O)n1 + [H] (hydrogen atom),475.3
C-O,C#Cc1nccc([C]=O)n1 + [OH] (hydroxyl radical),474.1
C-H,C#Cc1n[c]cc(C(=O)O)n1 + [H] (hydrogen atom),451.9
C-C,C#Cc1n[c]ccn1 + O=[C]O,418.8